Calculated bond dissociation enthalpies (gas phase, 298.15 K, from a machine-learned potential, ±2 kJ/mol)

C#CCCC(C)O:

| bond | radicals formed | bond dissociation enthalpy (kJ/mol) |
| --- | --- | --- |
| C-C | C#C[CH2] + [CH2]C(C)O | 334 |
| C-C | C#CCC[CH]O + [CH3] (methyl radical) | 361 |
| C-C | C#CC[CH2] + C[CH]O | 367 |
| C-H | C#C[CH]CC(C)O + [H] (hydrogen atom) | 373 |
| C-H | C#CCC[C](C)O + [H] (hydrogen atom) | 391 |
| C-O | C#CCC[CH]C + [OH] (hydroxyl radical) | 402 |
| C-H | C#CC[CH]C(C)O + [H] (hydrogen atom) | 421 |
| C-H | C#CCCC([CH2])O + [H] (hydrogen atom) | 427 |
| O-H | C#CCCC(C)[O] + [H] (hydrogen atom) | 443 |
| C-C | [C]#C + [CH2]CC(C)O | 523 |
| C-H | [C]#CCCC(C)O + [H] (hydrogen atom) | 556 |

C=CC(OC#N)c1ccc(F)cc1:

| bond | radicals formed | bond dissociation enthalpy (kJ/mol) |
| --- | --- | --- |
| C-O | C=C[CH]c1ccc(F)cc1 + N#C[O] | 189 |
| C-H | C=C[C](OC#N)c1ccc(F)cc1 + [H] (hydrogen atom) | 338 |
| C-C | C=C[CH]OC#N + Fc1cc[c]cc1 | 377 |
| C-C | [CH]=C (vinyl radical) + N#CO[CH]c1ccc(F)cc1 | 380 |
| C-H | C=[C]C(OC#N)c1ccc(F)cc1 + [H] (hydrogen atom) | 458 |
| C-O | C=CC([O])c1ccc(F)cc1 + [C]#N | 462 |
| C-H | [CH]=CC(OC#N)c1ccc(F)cc1 + [H] (hydrogen atom) | 470 |
| C-H | C=CC(OC#N)c1[c]cc(F)cc1 + [H] (hydrogen atom) | 476 |
| C-H | C=CC(OC#N)c1c[c]c(F)cc1 + [H] (hydrogen atom) | 485 |
| C-F | C=CC(OC#N)c1cc[c]cc1 + [F] (fluorine atom) | 530 |

O=Cc1cccc(NCBr)c1:

| bond | radicals formed | bond dissociation enthalpy (kJ/mol) |
| --- | --- | --- |
| C-Br | [CH2]Nc1cccc(C=O)c1 + [Br] (bromine atom) | 272 |
| C-N | [NH]c1cccc(C=O)c1 + [CH2]Br | 323 |
| C-H | O=[C]c1cccc(NCBr)c1 + [H] (hydrogen atom) | 382 |
| N-H | O=Cc1cccc([N]CBr)c1 + [H] (hydrogen atom) | 388 |
| C-H | O=Cc1cccc(N[CH]Br)c1 + [H] (hydrogen atom) | 403 |
| C-C | [CH]=O (formyl radical) + BrCNc1c[c]ccc1 | 415 |
| C-N | O=Cc1c[c]ccc1 + [NH]CBr | 435 |
| C-H | O=Cc1cc[c]c(NCBr)c1 + [H] (hydrogen atom) | 473 |
| C-H | O=Cc1c[c]cc(NCBr)c1 + [H] (hydrogen atom) | 473 |
| C-H | O=Cc1[c]c(NCBr)ccc1 + [H] (hydrogen atom) | 477 |
| C-H | O=Cc1[c]ccc(NCBr)c1 + [H] (hydrogen atom) | 479 |

CSC1CCCOC1:

| bond | radicals formed | bond dissociation enthalpy (kJ/mol) |
| --- | --- | --- |
| C-S | [CH3] (methyl radical) + [S]C1CCCOC1 | 308 |
| C-S | C[S] + [CH]1CCCOC1 | 309 |
| C-H | [CH2]SC1CCCOC1 + [H] (hydrogen atom) | 391 |
| C-H | CS[C]1CCCOC1 + [H] (hydrogen atom) | 393 |
| C-H | CSC1[CH]OCCC1 + [H] (hydrogen atom) | 406 |
| C-H | CSC1CC[CH]OC1 + [H] (hydrogen atom) | 406 |
| C-H | CSC1[CH]CCOC1 + [H] (hydrogen atom) | 416 |
| C-H | CSC1C[CH]COC1 + [H] (hydrogen atom) | 419 |

C=Cc1cccc(SC)c1F:

| bond | radicals formed | bond dissociation enthalpy (kJ/mol) |
| --- | --- | --- |
| C-S | C=Cc1cccc([S])c1F + [CH3] (methyl radical) | 282 |
| C-S | C=Cc1ccc[c]c1F + C[S] | 365 |
| C-H | [CH2]Sc1cccc(C=C)c1F + [H] (hydrogen atom) | 398 |
| C-H | C=[C]c1cccc(SC)c1F + [H] (hydrogen atom) | 435 |
| C-H | [CH]=Cc1cccc(SC)c1F + [H] (hydrogen atom) | 464 |
| C-H | C=Cc1[c]ccc(SC)c1F + [H] (hydrogen atom) | 471 |
| C-H | C=Cc1c[c]cc(SC)c1F + [H] (hydrogen atom) | 474 |
| C-H | C=Cc1cc[c]c(SC)c1F + [H] (hydrogen atom) | 477 |
| C-C | [CH]=C (vinyl radical) + CSc1ccc[c]c1F | 491 |
| C-F | C=Cc1[c]c(SC)ccc1 + [F] (fluorine atom) | 520 |

O=P(O)(O)Oc1cccc(Cl)c1:

| bond | radicals formed | bond dissociation enthalpy (kJ/mol) |
| --- | --- | --- |
| O-P | O=[P](O)O + [O]c1cccc(Cl)c1 | 384 |
| C-Cl | O=P(O)(O)Oc1c[c]ccc1 + [Cl] (chlorine atom) | 404 |
| C-O | [O]P(=O)(O)O + Clc1c[c]ccc1 | 444 |
| C-H | O=P(O)(O)Oc1c[c]cc(Cl)c1 + [H] (hydrogen atom) | 473 |
| C-H | O=P(O)(O)Oc1cc[c]c(Cl)c1 + [H] (hydrogen atom) | 482 |
| C-H | O=P(O)(O)Oc1[c]ccc(Cl)c1 + [H] (hydrogen atom) | 484 |
| O-H | [O]P(=O)(O)Oc1cccc(Cl)c1 + [H] (hydrogen atom) | 484 |
| C-H | O=P(O)(O)Oc1[c]c(Cl)ccc1 + [H] (hydrogen atom) | 488 |
| O-P | O=[P](O)Oc1cccc(Cl)c1 + [OH] (hydroxyl radical) | 517 |

CN(C)C1CCN(C=O)C(=O)C1:

| bond | radicals formed | bond dissociation enthalpy (kJ/mol) |
| --- | --- | --- |
| C-N | C[N]C + O=CN1CC[CH]CC1=O | 322 |
| C-N | [CH3] (methyl radical) + C[N]C1CCN(C=O)C(=O)C1 | 324 |
| C-H | CN(C)[C]1CCN(C=O)C(=O)C1 + [H] (hydrogen atom) | 382 |
| C-H | [CH2]N(C)C1CCN(C=O)C(=O)C1 + [H] (hydrogen atom) | 387 |
| C-H | CN(C)C1[CH]C(=O)N(C=O)CC1 + [H] (hydrogen atom) | 389 |
| C-H | CN(C)C1C[CH]N(C=O)C(=O)C1 + [H] (hydrogen atom) | 392 |
| C-H | CN(C)C1CCN([C]=O)C(=O)C1 + [H] (hydrogen atom) | 407 |
| C-N | CN(C)C1CC[N]C(=O)C1 + [CH]=O (formyl radical) | 413 |
| C-H | CN(C)C1[CH]CN(C=O)C(=O)C1 + [H] (hydrogen atom) | 414 |

C=NOC(C)=O:

| bond | radicals formed | bond dissociation enthalpy (kJ/mol) |
| --- | --- | --- |
| N-O | C=[N] + CC([O])=O | 206 |
| C-O | C=N[O] + C[C]=O (acetyl radical) | 301 |
| C-C | C=NO[C]=O + [CH3] (methyl radical) | 386 |
| C-H | [CH2]C(=O)ON=C + [H] (hydrogen atom) | 413 |
| C-H | [CH]=NOC(C)=O + [H] (hydrogen atom) | 438 |